**Isomers, computed (gas phase, 298.15 K)**

**C6H11FO (±0.8 kJ/mol)**

isomer: ΔH relative to the lowest isomer listed (kJ/mol)
C[C@@H]1CCC[C@@H](F)O1: 0.0
C[C@@H]1CCC[C@H](F)O1: 9.7

**C5H9NO4S (±0.9 kJ/mol)**

C[S@@](=O)[C@@H](O)C(=O)CC(N)=O: 0.0
C[S@@](=O)[C@H](O)C(=O)CC(N)=O: 1.0

**C9H15N2OP (±1 kJ/mol)**

C=C[C@@H](c1ccn[nH]1)[C@@H](O)P(C)C: 0.0
C=C[C@@H](c1ccn[nH]1)[C@H](O)P(C)C: 1.3

**C12H19BrN2O5S (±1.3 kJ/mol)**

NC(=O)[C@@H]1CCCO[C@]2(S)CC[C@@H]([N+](=O)[O-])CO[C@@]2(Br)C1: 24.4
NC(=O)[C@@H]1CCCO[C@@]2(S)CC[C@H]([N+](=O)[O-])CO[C@@]2(Br)C1: 0.0
NC(=O)[C@@H]1CCCO[C@]2(S)CC[C@@H]([N+](=O)[O-])CO[C@]2(Br)C1: 8.1
NC(=O)[C@@H]1CCCO[C@@]2(S)CC[C@H]([N+](=O)[O-])CO[C@]2(Br)C1: 10.8

**C7H7BrFNO2S (±2 kJ/mol)**

O=S(=O)(NCBr)c1cccc(F)c1: 2.8
O=S(=O)(NCF)c1cccc(Br)c1: 0.0

**C6H7NO2S (±1.9 kJ/mol)**

CSc1coc(C(C)=O)n1: 96.0
NCc1ccc(C(=O)O)s1: 0.0
CSc1nc(C(C)=O)co1: 78.9
CS(=O)(=O)c1ccncc1: 93.8
CCc1ccc([N+](=O)[O-])s1: 311.8

**C5H8S (±0.7 kJ/mol)**

C=C/C=C\SC: 0.0
C=C/C=C/SC: 0.5

**C12H13N (±1 kJ/mol)**

Cc1ccc([C@@H]2CC[C@H]2C#N)cc1: 0.0
Cc1ccc([C@@H]2CC[C@@H]2C#N)cc1: 5.2